Enthalpies of homolysis (calculated, isolated molecules, 298.15 K, ±2 kJ/mol)

O=Cc1cncnc1:

bond,radicals formed,enthalpy of homolysis (kJ/mol)
C-H,O=[C]c1cncnc1 + [H] (hydrogen atom),380.6
C-C,[CH]=O (formyl radical) + [c]1cncnc1,409.8
C-H,O=Cc1[c]ncnc1 + [H] (hydrogen atom),446.4
C-H,O=Cc1cn[c]nc1 + [H] (hydrogen atom),457.7

O=Cc1ncc(O)cn1:

bond,radicals formed,enthalpy of homolysis (kJ/mol)
O-H,[O]c1cnc(C=O)nc1 + [H] (hydrogen atom),378.4
C-H,O=[C]c1ncc(O)cn1 + [H] (hydrogen atom),388.2
C-C,[CH]=O (formyl radical) + Oc1cn[c]nc1,389.7
C-H,O=Cc1n[c]c(O)cn1 + [H] (hydrogen atom),440.9
C-O,O=Cc1nc[c]cn1 + [OH] (hydroxyl radical),470.2

O=[N+]([O-])c1cncnc1:

bond,radicals formed,enthalpy of homolysis (kJ/mol)
C-N,O=[N+][O-] + [c]1cncnc1,294.5
C-H,O=[N+]([O-])c1[c]ncnc1 + [H] (hydrogen atom),456.3
C-H,O=[N+]([O-])c1cn[c]nc1 + [H] (hydrogen atom),461.0

OCc1cnc(O)nc1:

bond,radicals formed,enthalpy of homolysis (kJ/mol)
C-O,[OH] (hydroxyl radical) + [CH2]c1cnc(O)nc1,342.1
C-H,O[CH]c1cnc(O)nc1 + [H] (hydrogen atom),352.6
C-C,[CH2]O + Oc1nc[c]cn1,426.2
O-H,[O]c1ncc(CO)cn1 + [H] (hydrogen atom),428.7
O-H,[O]Cc1cnc(O)nc1 + [H] (hydrogen atom),443.0
C-H,OCc1[c]nc(O)nc1 + [H] (hydrogen atom),447.2
C-O,OCc1cn[c]nc1 + [OH] (hydroxyl radical),494.4